# Conformers (calculated, gas phase, atoms numbered as in the SMILES, hydrogens last, ±0.1 kcal/mol)

## COC(=O)/N=C/C=C\SC

conformer: shape, energy above the lowest (kcal/mol)
- 1: C1-O2-C3-O4 1°; O2-C3-N5-C6 155°; N5-C6-C7-C8 -180°; C7-C8-S9-C10 -171°, 0.00
- 2: C1-O2-C3-O4 1°; O2-C3-N5-C6 156°; N5-C6-C7-C8 177°; C7-C8-S9-C10 170°, 0.01
- 3: C1-O2-C3-O4 0°; O2-C3-N5-C6 -179°; N5-C6-C7-C8 -180°; C7-C8-S9-C10 -179°, 0.05
- 4: C1-O2-C3-O4 0°; O2-C3-N5-C6 177°; N5-C6-C7-C8 -178°; C7-C8-S9-C10 -171°, 0.06

## COC(=O)/N=C\C=C/SC

- 1: C1-O2-C3-O4 1°; O2-C3-N5-C6 -103°; N5-C6-C7-C8 175°; C7-C8-S9-C10 166°, 0.00
- 2: C1-O2-C3-O4 1°; O2-C3-N5-C6 -107°; N5-C6-C7-C8 173°; C7-C8-S9-C10 162°, 0.01

## COC(=O)/N=C\C=C/c1ccco1

- 1: C1-O2-C3-O4 1°; O2-C3-N5-C6 -103°; N5-C6-C7-C8 179°; C7-C8-C9-C10 179°, 0.00
- 2: C1-O2-C3-O4 -1°; O2-C3-N5-C6 103°; N5-C6-C7-C8 -168°; C7-C8-C9-C10 24°, 1.22
- 3: C1-O2-C3-O4 -1°; O2-C3-N5-C6 108°; N5-C6-C7-C8 169°; C7-C8-C9-C10 -25°, 1.38